Computed forces (eV/Å, ±0.009) and positions (Å), distorted molecules. Atoms in the order of the SMILES, hydrogens last

CC#CC/C(=N/O)c1ccco1

Energy above the relaxed shape: 0.51 eV

{"atoms": ["C", "C", "C", "C", "C", "N", "O", "C", "C", "C", "C", "O", "H", "H", "H", "H", "H", "H", "H", "H", "H"],
 "forces": [[0.78, 0.49, -0.07], [0.55, -1.46, -1.16], [-1.0, 2.51, 1.52], [2.15, -1.48, -0.71], [0.86, -0.22, -1.46], [-1.71, -0.02, 2.87], [1.19, 0.28, -2.39], [-1.05, 1.5, -3.55], [-0.09, -1.03, 2.35], [-0.87, 0.37, 0.96], [1.65, -0.5, -0.37], [-0.3, -0.26, 1.32], [-0.37, 0.29, -0.5], [-0.21, -0.26, -0.01], [-0.35, -0.15, 0.99], [-0.28, 0.08, -0.15], [-0.51, -0.23, 0.13], [-0.5, -0.39, 2.01], [0.5, 0.12, -0.64], [-0.57, 0.22, -0.74], [0.13, 0.12, -0.41]],
 "positions": [[-2.12, 3.15, 0.73], [-1.84, 1.9, 0.06], [-1.57, 0.88, -0.56], [-1.33, -0.31, -1.27], [0.18, -0.66, -1.25], [0.79, -0.57, -2.44], [2.13, -0.89, -2.31], [0.82, -1.1, 0.03], [2.1, -1.28, 0.4], [1.99, -1.67, 1.8], [0.64, -1.58, 2.13], [-0.07, -1.25, 1.01], [-2.78, 3.77, 0.17], [-1.21, 3.73, 0.91], [-2.6, 2.97, 1.67], [-1.58, -0.25, -2.32], [-1.81, -1.16, -0.82], [2.45, -0.74, -3.25], [2.99, -1.22, -0.15], [2.78, -1.91, 2.52], [0.08, -1.78, 3.04]]}

Cc1ccc([C@@H]2C[C@@H]2/C=C\[N+](=O)[O-])cc1

Energy above the relaxed shape: 11.22 eV

{"atoms": ["C", "C", "C", "C", "C", "C", "C", "C", "C", "C", "N", "O", "O", "C", "C", "H", "H", "H", "H", "H", "H", "H", "H", "H", "H", "H", "H", "H"],
 "forces": [[-4.42, -1.66, -0.02], [8.92, -5.01, 2.34], [-6.38, -3.25, -4.13], [3.36, -1.05, -0.36], [7.09, -0.69, 4.18], [-1.53, 3.62, -1.64], [-3.44, 4.52, 2.18], [-6.95, 1.09, -14.72], [1.39, -9.62, 13.53], [1.06, 5.56, -3.56], [11.49, -4.64, 22.38], [-11.19, 2.77, -16.46], [-0.49, 1.3, -4.18], [2.01, -3.71, -1.02], [-10.1, 10.6, -0.57], [0.37, 0.53, -1.32], [2.26, -0.63, -1.77], [0.64, 2.46, 1.64], [0.42, -0.59, 0.24], [0.02, 2.3, 1.13], [-0.08, -0.97, 0.02], [0.31, -2.27, -3.02], [2.28, -1.81, 1.17], [1.99, 0.58, 2.89], [1.68, 1.48, 1.36], [-0.65, -0.25, -1.15], [0.08, 0.98, 0.61], [-0.13, -1.64, 0.26]],
 "positions": [[4.47, 0.66, 0.21], [2.9, 0.74, -0.36], [2.36, -0.46, -0.53], [0.91, -0.54, -0.99], [0.04, 0.62, -1.09], [-1.29, 0.24, -1.29], [-2.25, 1.2, -0.71], [-2.23, -0.26, -0.24], [-1.95, -0.5, 0.94], [-2.21, -1.81, 1.77], [-3.29, -2.65, 1.22], [-3.85, -2.41, 0.37], [-3.51, -3.53, 2.34], [0.67, 1.79, -0.4], [2.26, 1.7, 0.08], [4.54, -0.19, 0.94], [5.0, 0.76, -0.65], [4.52, 1.53, 0.73], [2.93, -1.34, -0.71], [0.65, -1.6, -1.43], [-1.56, 0.12, -2.33], [-2.07, 1.98, 0.27], [-3.2, 1.69, -1.27], [-3.07, -0.77, -0.98], [-1.17, 0.03, 1.35], [-1.82, -1.92, 2.8], [0.04, 2.65, -0.4], [2.61, 2.75, 0.28]]}

C#CC/C=C\C(=C)CO

Energy above the relaxed shape: 0.32 eV

{"atoms": ["C", "C", "C", "C", "C", "C", "C", "C", "O", "H", "H", "H", "H", "H", "H", "H", "H", "H", "H"],
 "forces": [[-0.2, -0.04, 0.24], [0.03, -1.04, -1.13], [1.18, 0.54, -0.34], [1.66, -0.7, 0.32], [-0.5, 1.73, -0.73], [-1.3, 2.46, -2.15], [0.23, -2.38, 1.72], [0.77, 0.41, 1.75], [0.77, -2.08, -1.04], [0.08, 0.88, 0.59], [-0.65, -0.03, 0.53], [-0.28, -0.07, 0.16], [-0.84, -0.33, 0.15], [-0.35, -1.07, 0.48], [0.66, 0.21, -0.07], [0.15, 0.37, -0.25], [-0.38, -0.17, -0.46], [-0.18, -0.62, -0.27], [-0.83, 1.94, 0.5]],
 "positions": [[1.47, -3.01, -0.64], [1.41, -2.08, 0.14], [1.37, -0.9, 1.0], [1.59, 0.39, 0.22], [0.69, 1.15, -0.36], [-0.76, 1.02, -0.45], [-1.44, 2.01, -1.17], [-1.56, -0.1, 0.1], [-1.58, -0.02, 1.56], [1.46, -3.89, -1.28], [0.45, -0.86, 1.53], [2.2, -0.97, 1.7], [2.65, 0.7, 0.11], [1.07, 2.09, -0.86], [-2.53, 1.92, -1.28], [-0.91, 2.85, -1.58], [-2.57, -0.08, -0.25], [-1.05, -1.03, -0.09], [-1.94, 0.8, 1.78]]}

CC(=O)O[C@@H]1C[C@@H]1/C=C\Br

Energy above the relaxed shape: 0.47 eV

{"atoms": ["C", "C", "O", "O", "C", "C", "C", "C", "C", "Br", "H", "H", "H", "H", "H", "H", "H", "H", "H"],
 "forces": [[0.84, -0.68, 0.77], [1.65, 0.03, -3.59], [-0.48, 2.0, 2.79], [-0.34, -1.12, -0.17], [-2.43, -1.64, 1.79], [0.6, 1.54, -2.46], [1.98, -0.75, -0.69], [1.78, -2.38, 1.34], [-2.46, 2.3, -0.68], [-0.44, 0.23, 0.49], [-0.34, 0.28, 0.05], [-0.23, 0.03, -0.05], [-0.39, 0.13, -0.49], [0.12, 0.19, -0.62], [-0.13, -0.51, 0.57], [-0.08, 0.34, 1.38], [-0.44, 0.38, 0.8], [0.68, -0.26, -1.29], [0.1, -0.11, 0.07]],
 "positions": [[2.51, 0.97, -1.38], [1.72, 0.7, -0.1], [1.61, 1.46, 0.77], [1.19, -0.51, -0.16], [0.41, -0.78, 0.95], [-0.54, -1.97, 0.83], [-1.12, -0.53, 0.89], [-1.63, 0.11, -0.33], [-2.64, 0.89, -0.41], [-3.59, 1.47, 1.07], [3.26, 0.18, -1.52], [3.03, 1.92, -1.3], [1.85, 0.93, -2.22], [0.86, -0.64, 1.94], [-0.66, -2.6, 1.67], [-0.55, -2.42, -0.2], [-1.55, -0.26, 1.81], [-1.17, -0.2, -1.21], [-3.0, 1.33, -1.33]]}